**Geometry, computed (isolated molecules, Å, at the energy minimum)**

13
C4H4FNO3
H -0.07 -0.32 2.50
C -0.47 0.60 -0.65
H -1.35 -0.59 -1.87
H -0.29 1.67 -0.61
F 0.67 -1.40 -1.16
O 2.28 -0.54 1.31
C 0.87 -0.13 -0.65
O -2.21 0.22 1.05
C -1.06 0.21 0.71
C 1.21 -0.29 0.83
H 1.67 0.35 -1.22
O -1.28 0.36 -1.75
N 0.02 -0.14 1.51
SMILES: O=C1NC(=O)[C@@H](F)[C@H]1O

26
C11H12N2O
H -2.19 -1.92 -3.51
H -0.35 -1.31 0.36
H -2.08 1.73 -0.17
C -3.32 0.38 -1.30
C 0.41 1.01 -0.98
C -2.17 -1.12 -2.77
H 0.35 2.09 -0.82
H 4.14 0.97 1.88
N 1.82 0.87 1.09
C 1.07 -1.07 1.94
C -2.10 0.93 -0.90
H 1.17 0.85 -1.74
H 3.02 -0.66 3.85
H 0.88 -1.96 2.52
C 0.88 0.39 0.31
H 2.67 1.07 3.77
C -0.90 0.45 -1.44
C -0.95 -0.58 -2.38
C -3.36 -0.64 -2.23
O 4.26 0.39 2.63
C 1.95 -0.04 2.12
H -0.03 -0.95 -2.80
C 2.96 0.20 3.18
N 0.39 -0.78 0.78
H -4.24 0.77 -0.88
H -4.30 -1.06 -2.54
SMILES: OCc1c[nH]c(Cc2ccccc2)n1